# Reaction enthalpies from bond strengths, calculated (gas phase, 298.15 K, bond dissociation enthalpies in kcal/mol, ±0.6 kcal/mol)

N#CCC(=O)OC(=O)CB(O)O + chloromethane (CCl) -> methane (C) + N#CCC(=O)OC(=O)C(Cl)B(O)O: ΔH 0.9 kcal/mol
  broken: H-C in N#CCC(=O)OC(=O)CB(O)O 93.3, C-Cl in chloromethane (CCl) 83.6
  formed: H-C in methane (C) 104.7, C-Cl in N#CCC(=O)OC(=O)C(Cl)B(O)O 71.3

N#CCC(=O)OC(=O)CCN + ammonia (N) -> hydrazine (NN) + CCC(=O)OC(=O)CC#N: ΔH 26.4 kcal/mol
  broken: N-C in N#CCC(=O)OC(=O)CCN 86.9, N-H in ammonia (N) 107.2
  formed: N-N in hydrazine (NN) 65.4, C-H in CCC(=O)OC(=O)CC#N 102.3